## Bond dissociation enthalpies (calculated, isolated molecules, 298.15 K, some bonds left out, ±2 kJ/mol)

### O=C(CS)OP(=O)(O)O

bond	radicals formed	bond dissociation enthalpy (kJ/mol)
O-P	O=C(CS)O[P](=O)O + hydroxyl radical, [OH]	517
O-H	[O]P(=O)(O)OC(=O)CS + hydrogen atom, [H]	487
O-P	[O]C(=O)CS + O=[P](O)O	460
C-O	O=[C]CS + [O]P(=O)(O)O	419
S-H	O=C(C[S])OP(=O)(O)O + hydrogen atom, [H]	368
C-C	O=[C]OP(=O)(O)O + [CH2]S	366
C-H	O=C([CH]S)OP(=O)(O)O + hydrogen atom, [H]	348
C-S	[CH2]C(=O)OP(=O)(O)O + sulfanyl radical, [SH]	286

### OCOC=CC(F)(F)F

bond	radicals formed	bond dissociation enthalpy (kJ/mol)
C-F	OCOC=C[C](F)F + fluorine atom, [F]	496
C-H	OCOC=[C]C(F)(F)F + hydrogen atom, [H]	484
C-C	[CH]=COCO + F[C](F)F	464
C-H	OCO[C]=CC(F)(F)F + hydrogen atom, [H]	463
O-H	[O]COC=CC(F)(F)F + hydrogen atom, [H]	444
C-O	[O]CO + [CH]=CC(F)(F)F	422
C-O	hydroxyl radical, [OH] + [CH2]OC=CC(F)(F)F	414
C-H	O[CH]OC=CC(F)(F)F + hydrogen atom, [H]	407
C-O	[CH2]O + [O]C=CC(F)(F)F	303

### CCCNC(=O)c1cccc(O)c1

bond	radicals formed	bond dissociation enthalpy (kJ/mol)
C-H	CCCNC(=O)c1cc[c]c(O)c1 + hydrogen atom, [H]	477
C-H	CCCNC(=O)c1c[c]cc(O)c1 + hydrogen atom, [H]	472
C-H	CCCNC(=O)c1[c]c(O)ccc1 + hydrogen atom, [H]	471
C-O	CCCNC(=O)c1c[c]ccc1 + hydroxyl radical, [OH]	469
C-H	CCCNC(=O)c1[c]ccc(O)c1 + hydrogen atom, [H]	468
N-H	CCC[N]C(=O)c1cccc(O)c1 + hydrogen atom, [H]	445
C-C	CCCN[C]=O + Oc1c[c]ccc1	425
C-H	[CH2]CCNC(=O)c1cccc(O)c1 + hydrogen atom, [H]	425
C-H	C[CH]CNC(=O)c1cccc(O)c1 + hydrogen atom, [H]	415
C-N	CCC[NH] + O=[C]c1cccc(O)c1	404
C-N	[CH2]CC + [NH]C(=O)c1cccc(O)c1	398
C-H	CC[CH]NC(=O)c1cccc(O)c1 + hydrogen atom, [H]	388
C-C	methyl radical, [CH3] + [CH2]CNC(=O)c1cccc(O)c1	379
O-H	CCCNC(=O)c1cccc([O])c1 + hydrogen atom, [H]	370
C-C	ethyl radical, [CH2]C + [CH2]NC(=O)c1cccc(O)c1	345

### CC(=O)OCCCC(C)C

bond	radicals formed	bond dissociation enthalpy (kJ/mol)
C-H	[CH2]C(C)CCCOC(C)=O + hydrogen atom, [H]	426
C-O	acetyl radical, C[C]=O + CC(C)CCC[O]	417
C-H	CC(=O)OCC[CH]C(C)C + hydrogen atom, [H]	415
C-H	CC(=O)OC[CH]CC(C)C + hydrogen atom, [H]	413
C-H	[CH2]C(=O)OCCCC(C)C + hydrogen atom, [H]	412
C-H	CC(=O)O[CH]CCC(C)C + hydrogen atom, [H]	409
C-H	C[C](C)CCCOC(C)=O + hydrogen atom, [H]	403
C-C	methyl radical, [CH3] + CC(C)CCCO[C]=O	393
C-C	[CH2]COC(C)=O + [CH2]C(C)C	377
C-O	CC([O])=O + [CH2]CCC(C)C	374
C-C	[CH2]OC(C)=O + [CH2]CC(C)C	374
C-C	C[CH]CCCOC(C)=O + methyl radical, [CH3]	368
C-C	[CH2]CCOC(C)=O + isopropyl radical, C[CH]C	366

### C#CN1C=CCC1

bond	radicals formed	bond dissociation enthalpy (kJ/mol)
C-H	C#CN1[C]=CCC1 + hydrogen atom, [H]	494
C-H	C#CN1C=[C]CC1 + hydrogen atom, [H]	492
C-H	[C]#CN1C=CCC1 + hydrogen atom, [H]	468
C-N	[C]#C + C1=C[N]CC1	413
C-H	C#CN1[CH]CC=C1 + hydrogen atom, [H]	380
C-H	C#CN1C=C[CH]C1 + hydrogen atom, [H]	339

### Sc1ccc2cc(C3CC3)oc2c1

bond	radicals formed	bond dissociation enthalpy (kJ/mol)
C-C	Sc1ccc2c[c]oc2c1 + [CH]1CC1	513
C-H	Sc1ccc2[c]c(C3CC3)oc2c1 + hydrogen atom, [H]	503
C-H	Sc1[c]c2oc(C3CC3)cc2cc1 + hydrogen atom, [H]	481
C-H	Sc1[c]cc2cc(C3CC3)oc2c1 + hydrogen atom, [H]	476
C-H	Sc1c[c]c2cc(C3CC3)oc2c1 + hydrogen atom, [H]	474
C-H	Sc1ccc2cc(C3[CH]C3)oc2c1 + hydrogen atom, [H]	459
C-H	Sc1ccc2cc([C]3CC3)oc2c1 + hydrogen atom, [H]	400
C-S	sulfanyl radical, [SH] + [c]1ccc2cc(C3CC3)oc2c1	370
S-H	[S]c1ccc2cc(C3CC3)oc2c1 + hydrogen atom, [H]	325

### C=CC(C#N)CCO

bond	radicals formed	bond dissociation enthalpy (kJ/mol)
C-H	[CH]=CC(C#N)CCO + hydrogen atom, [H]	469
C-H	C=[C]C(C#N)CCO + hydrogen atom, [H]	459
C-C	C=C[CH]CCO + [C]#N	446
O-H	C=CC(C#N)CC[O] + hydrogen atom, [H]	443
C-H	C=CC(C#N)[CH]CO + hydrogen atom, [H]	427
C-O	[CH2]CC(C#N)C=C + hydroxyl radical, [OH]	399
C-H	C=CC(C#N)C[CH]O + hydrogen atom, [H]	398
C-C	vinyl radical, [CH]=C + N#C[CH]CCO	389
C-C	[CH2]C(C#N)C=C + [CH2]O	375
C-H	C=C[C](C#N)CCO + hydrogen atom, [H]	339
C-C	C=C[CH]C#N + [CH2]CO	300

### O=C(C=CC(O)S)[N+](=O)[O-]

bond	radicals formed	bond dissociation enthalpy (kJ/mol)
C-H	O=C(C=[C]C(O)S)[N+](=O)[O-] + hydrogen atom, [H]	465
C-H	O=C([C]=CC(O)S)[N+](=O)[O-] + hydrogen atom, [H]	461
O-H	[O]C(S)C=CC(=O)[N+](=O)[O-] + hydrogen atom, [H]	441
C-C	[CH]=CC(=O)[N+](=O)[O-] + O[CH]S	409
S-H	O=C(C=CC(O)[S])[N+](=O)[O-] + hydrogen atom, [H]	371
C-H	O=C(C=C[C](O)S)[N+](=O)[O-] + hydrogen atom, [H]	310
C-O	O=C(C=C[CH]S)[N+](=O)[O-] + hydroxyl radical, [OH]	307
C-S	O=C(C=C[CH]O)[N+](=O)[O-] + sulfanyl radical, [SH]	213
C-N	O=[C]C=CC(O)S + O=[N+][O-]	211